**Bond strengths of CN(CO)C(=O)Cc1cccs1 (calculated, isolated molecules, 298.15 K, ±0.02 eV)**

bond	radicals formed	bond dissociation enthalpy (eV)
C-C	CN([C]=O)CO + [CH2]c1cccs1	3.126
C-H	CN(CO)C(=O)[CH]c1cccs1 + [H] (hydrogen atom)	3.650
C-N	[CH3] (methyl radical) + O=C(Cc1cccs1)[N]CO	3.922
C-N	C[N]C(=O)Cc1cccs1 + [CH2]O	3.987
C-O	[CH2]N(C)C(=O)Cc1cccs1 + [OH] (hydroxyl radical)	3.994
C-H	CN([CH]O)C(=O)Cc1cccs1 + [H] (hydrogen atom)	4.025
C-N	C[N]CO + O=[C]Cc1cccs1	4.050
C-H	[CH2]N(CO)C(=O)Cc1cccs1 + [H] (hydrogen atom)	4.062
C-C	[CH2]C(=O)N(C)CO + [c]1cccs1	4.529
O-H	CN(C[O])C(=O)Cc1cccs1 + [H] (hydrogen atom)	4.665
C-H	CN(CO)C(=O)Cc1c[c]cs1 + [H] (hydrogen atom)	5.015
C-H	CN(CO)C(=O)Cc1[c]ccs1 + [H] (hydrogen atom)	5.022
C-H	CN(CO)C(=O)Cc1cc[c]s1 + [H] (hydrogen atom)	5.121